Effects of one substituent, computed (gas phase, 298.15 K, from a machine-learned potential, ±0.02 eV):

Bond dissociation enthalpy:

substituent,molecule,product,bond dissociation enthalpy (eV)
formyl,O=CC(O)NC(=O)c1ccccc1,O=C[C](O)NC(=O)c1ccccc1 + [H],3.172
vinyl,C=CC(O)NC(=O)c1ccccc1,C=C[C](O)NC(=O)c1ccccc1 + [H],3.380
phenyl,O=C(NC(O)c1ccccc1)c1ccccc1,O=C(N[C](O)c1ccccc1)c1ccccc1 + [H],3.511
carbamoyl,NC(=O)C(O)NC(=O)c1ccccc1,NC(=O)[C](O)NC(=O)c1ccccc1 + [H],3.520
ethynyl,C#CC(O)NC(=O)c1ccccc1,C#C[C](O)NC(=O)c1ccccc1 + [H],3.522
carboxy,O=C(NC(O)C(=O)O)c1ccccc1,O=C(O)[C](O)NC(=O)c1ccccc1 + [H],3.560
nitro,O=C(NC(O)[N+](=O)[O-])c1ccccc1,O=C(N[C](O)[N+](=O)[O-])c1ccccc1 + [H],3.598
methylthio,CSC(O)NC(=O)c1ccccc1,CS[C](O)NC(=O)c1ccccc1 + [H],3.805
acetamido,CC(=O)NC(O)NC(=O)c1ccccc1,CC(=O)N[C](O)NC(=O)c1ccccc1 + [H],3.832
methylsulfonyl,CS(=O)(=O)C(O)NC(=O)c1ccccc1,CS(=O)(=O)[C](O)NC(=O)c1ccccc1 + [H],3.847
aminomethyl,NCC(O)NC(=O)c1ccccc1,NC[C](O)NC(=O)c1ccccc1 + [H],3.964
tert-butyl,CC(C)(C)C(O)NC(=O)c1ccccc1,CC(C)(C)[C](O)NC(=O)c1ccccc1 + [H],3.969
methyl,CC(O)NC(=O)c1ccccc1,C[C](O)NC(=O)c1ccccc1 + [H],3.985
dimethylamino,CN(C)C(O)NC(=O)c1ccccc1,CN(C)[C](O)NC(=O)c1ccccc1 + [H],3.987
benzyl,O=C(NC(O)Cc1ccccc1)c1ccccc1,O=C(N[C](O)Cc1ccccc1)c1ccccc1 + [H],3.991
ethyl,CCC(O)NC(=O)c1ccccc1,CC[C](O)NC(=O)c1ccccc1 + [H],3.994
hydroxy,O=C(NC(O)O)c1ccccc1,O=C(N[C](O)O)c1ccccc1 + [H],4.006
H,O=C(NCO)c1ccccc1,O=C(N[CH]O)c1ccccc1 + [H],4.018
hydroxymethyl,O=C(NC(O)CO)c1ccccc1,O=C(N[C](O)CO)c1ccccc1 + [H],4.067
fluoro,O=C(NC(O)F)c1ccccc1,O=C(N[C](O)F)c1ccccc1 + [H],4.219

substituent,molecule,product,bond dissociation enthalpy (eV)
tert-butyl,CC(C)(C)CC(C)(C)S(C)(=O)=O,[CH2]C(C)(CC(C)(C)C)S(C)(=O)=O + [H],4.323
vinyl,C=CCC(C)(C)S(C)(=O)=O,[CH2]C(C)(CC=C)S(C)(=O)=O + [H],4.355
trifluoromethyl,CC(C)(CC(F)(F)F)S(C)(=O)=O,[CH2]C(C)(CC(F)(F)F)S(C)(=O)=O + [H],4.357
benzyl,CC(C)(CCc1ccccc1)S(C)(=O)=O,[CH2]C(C)(CCc1ccccc1)S(C)(=O)=O + [H],4.361
formyl,CC(C)(CC=O)S(C)(=O)=O,[CH2]C(C)(CC=O)S(C)(=O)=O + [H],4.375
methoxy,COCC(C)(C)S(C)(=O)=O,[CH2]C(C)(COC)S(C)(=O)=O + [H],4.378
methylsulfonyl,CC(C)(CS(C)(=O)=O)S(C)(=O)=O,[CH2]C(C)(CS(C)(=O)=O)S(C)(=O)=O + [H],4.378
H,CC(C)(C)S(C)(=O)=O,[CH2]C(C)(C)S(C)(=O)=O + [H],4.382
amino,CC(C)(CN)S(C)(=O)=O,[CH2]C(C)(CN)S(C)(=O)=O + [H],4.383
dimethylamino,CN(C)CC(C)(C)S(C)(=O)=O,[CH2]C(C)(CN(C)C)S(C)(=O)=O + [H],4.386
phenyl,CC(C)(Cc1ccccc1)S(C)(=O)=O,[CH2]C(C)(Cc1ccccc1)S(C)(=O)=O + [H],4.391
methylthio,CSCC(C)(C)S(C)(=O)=O,[CH2]C(C)(CSC)S(C)(=O)=O + [H],4.391
mercapto,CC(C)(CS)S(C)(=O)=O,[CH2]C(C)(CS)S(C)(=O)=O + [H],4.393
hydroxy,CC(C)(CO)S(C)(=O)=O,[CH2]C(C)(CO)S(C)(=O)=O + [H],4.393
hydroxymethyl,CC(C)(CCO)S(C)(=O)=O,[CH2]C(C)(CCO)S(C)(=O)=O + [H],4.395
cyano,CC(C)(CC#N)S(C)(=O)=O,[CH2]C(C)(CC#N)S(C)(=O)=O + [H],4.397
acetamido,CC(=O)NCC(C)(C)S(C)(=O)=O,[CH2]C(C)(CNC(C)=O)S(C)(=O)=O + [H],4.406
methoxycarbonyl,COC(=O)CC(C)(C)S(C)(=O)=O,[CH2]C(C)(CC(=O)OC)S(C)(=O)=O + [H],4.407
ethyl,CCCC(C)(C)S(C)(=O)=O,[CH2]C(C)(CCC)S(C)(=O)=O + [H],4.407
carbamoyl,CC(C)(CC(N)=O)S(C)(=O)=O,[CH2]C(C)(CC(N)=O)S(C)(=O)=O + [H],4.440

Proton affinity:

substituent,molecule,product,proton affinity (eV)
carboxy,COCC(=O)C(=O)O,COCC(=[OH+])C(=O)O,8.133
H,COCC=O,COCC=[OH+],8.350
acetyl,COCC(=O)C(C)=O,COCC(=[OH+])C(C)=O,8.375
chloromethyl,COCC(=O)CCl,COCC(=[OH+])CCl,8.470
fluoromethyl,COCC(=O)CF,COCC(=[OH+])CF,8.496
hydroxymethyl,COCC(=O)CO,COCC(=[OH+])CO,8.620
methyl,COCC(C)=O,COCC(C)=[OH+],8.786
methoxy,COCC(=O)OC,COCC(=[OH+])OC,8.827
vinyl,C=CC(=O)COC,C=CC(=[OH+])COC,8.971
amino,COCC(N)=O,COCC(N)=[OH+],9.106